Conformers (calculated, isolated molecules, atoms numbered as in the SMILES, hydrogens last, machine-learned potential, ±0.1 kcal/mol):

C#C[C@H]1O[C@@]([Si](C)(C)C)(S(N)(=O)=O)N[C@H](C(=O)n2ccnn2)[C@@H]1F:

| conformer | shape | ΔE (kcal/mol) |
| --- | --- | --- |
| 1 | O4-C5-Si6-C7 67°; O4-C5-S10-N11 -39°; C5-S10-N11-H36 62°; N14-C15-C16-O17 -15°; C15-C16-N18-C19 176° | 0.00 |
| 2 | O4-C5-Si6-C7 -163°; O4-C5-S10-N11 -35°; C5-S10-N11-H36 92°; N14-C15-C16-O17 3°; C15-C16-N18-C19 177°; C2 on C3 axial; Si6 on C5 equatorial; S10 on C5 axial; C16 on C15 equatorial; F24 on C23 axial | 0.96 |
| 3 | O4-C5-Si6-C7 76°; O4-C5-S10-N11 -50°; C5-S10-N11-H36 -130°; N14-C15-C16-O17 2°; C15-C16-N18-C19 177° | 1.56 |
| 4 | O4-C5-Si6-C7 31°; O4-C5-S10-N11 46°; C5-S10-N11-H36 -92°; N14-C15-C16-O17 -20°; C15-C16-N18-C19 175° | 2.12 |
| 5 | O4-C5-Si6-C7 81°; O4-C5-S10-N11 -172°; C5-S10-N11-H36 -96°; N14-C15-C16-O17 -15°; C15-C16-N18-C19 175° | 2.53 |

C#C[C@H]1O[C@]1(O)CNc1cccc(C(=O)OC)c1:

| conformer | shape | ΔE (kcal/mol) |
| --- | --- | --- |
| 1 | O4-C5-O6-H21 57°; O4-C5-C7-N8 -35°; C5-C7-N8-C9 -180°; C7-N8-C9-C10 -165°; C12-C13-C14-O15 -179° | 0.00 |
| 2 | O4-C5-O6-H21 56°; O4-C5-C7-N8 -35°; C5-C7-N8-C9 180°; C7-N8-C9-C10 19°; C12-C13-C14-O15 -180° | 0.24 |
| 3 | O4-C5-O6-H21 56°; O4-C5-C7-N8 -35°; C5-C7-N8-C9 178°; C7-N8-C9-C10 17°; C12-C13-C14-O15 0° | 0.38 |
| 4 | O4-C5-O6-H21 55°; O4-C5-C7-N8 -166°; C5-C7-N8-C9 -176°; C7-N8-C9-C10 -18°; C12-C13-C14-O15 180° | 1.15 |
| 5 | O4-C5-O6-H21 55°; O4-C5-C7-N8 -165°; C5-C7-N8-C9 -175°; C7-N8-C9-C10 -18°; C12-C13-C14-O15 0° | 1.32 |

C#C[C@H]1O[C@@]1(O)CNc1cccc(C(=O)OC)c1:

| conformer | shape | ΔE (kcal/mol) |
| --- | --- | --- |
| 1 | O4-C5-O6-H21 109°; O4-C5-C7-N8 -102°; C5-C7-N8-C9 92°; C7-N8-C9-C10 -26°; C12-C13-C14-O15 177° | 0.00 |
| 2 | O4-C5-O6-H21 108°; O4-C5-C7-N8 -101°; C5-C7-N8-C9 93°; C7-N8-C9-C10 -27°; C12-C13-C14-O15 -2° | 0.35 |
| 3 | O4-C5-O6-H21 108°; O4-C5-C7-N8 -101°; C5-C7-N8-C9 93°; C7-N8-C9-C10 157°; C12-C13-C14-O15 0° | 0.57 |
| 4 | O4-C5-O6-H21 99°; O4-C5-C7-N8 -76°; C5-C7-N8-C9 -173°; C7-N8-C9-C10 -167°; C12-C13-C14-O15 179° | 1.07 |
| 5 | O4-C5-O6-H21 148°; O4-C5-C7-N8 -163°; C5-C7-N8-C9 -88°; C7-N8-C9-C10 -160°; C12-C13-C14-O15 2° | 1.10 |